Computed positions (Å), relaxed molecules. Atoms in the order of the SMILES, hydrogens last

## COCN(C=O)CC=O

atom x y z
C1 -2.086 0.009 1.369
O2 -0.971 0.880 1.325
C3 0.237 0.204 1.108
N4 0.339 -0.345 -0.218
C5 0.357 -1.687 -0.444
O6 0.464 -2.201 -1.536
C7 0.478 0.556 -1.329
C8 1.879 1.106 -1.473
O9 2.781 0.860 -0.715
H10 -2.222 -0.516 0.421
H11 -1.971 -0.728 2.169
H12 -2.958 0.622 1.566
H13 1.025 0.936 1.265
H14 0.359 -0.623 1.816
H15 0.254 -2.267 0.484
H16 -0.213 1.396 -1.222
H17 0.222 0.023 -2.246
H18 2.023 1.777 -2.337

## C#CCc1cccc(C[Si](C)(C)C)c1

atom x y z
C1 -0.119 3.315 -2.630
C2 -0.393 3.484 -1.469
C3 -0.715 3.665 -0.054
C4 -0.690 2.378 0.742
C5 -1.598 2.188 1.780
C6 -1.554 1.022 2.537
C7 -0.609 0.043 2.260
C8 0.310 0.213 1.222
C9 1.291 -0.866 0.873
Si10 0.662 -1.999 -0.501
C11 1.923 -3.355 -0.762
C12 -0.976 -2.732 0.013
C13 0.455 -1.012 -2.072
C14 0.254 1.390 0.474
H15 0.112 3.172 -3.657
H16 -1.702 4.122 0.031
H17 -0.005 4.374 0.377
H18 -2.339 2.948 1.994
H19 -2.261 0.877 3.342
H20 -0.583 -0.864 2.850
H21 2.238 -0.429 0.546
H22 1.509 -1.478 1.752
H23 1.607 -4.037 -1.553
H24 2.063 -3.941 0.147
H25 2.891 -2.942 -1.047
H26 -0.881 -3.312 0.932
H27 -1.715 -1.948 0.188
H28 -1.366 -3.395 -0.761
H29 1.400 -0.556 -2.378
H30 -0.275 -0.211 -1.947
H31 0.116 -1.652 -2.888
H32 0.949 1.535 -0.343

## NC(=O)[C@@H](F)COc1ccccc1

atom x y z
N1 0.305 -1.231 -3.540
C2 -0.532 -1.644 -2.571
O3 -1.743 -1.542 -2.598
C4 0.128 -2.310 -1.372
F5 1.500 -2.421 -1.556
C6 -0.157 -1.537 -0.111
O7 0.330 -0.229 -0.309
C8 0.159 0.661 0.710
C9 0.667 1.941 0.484
C10 0.537 2.915 1.459
C11 -0.096 2.627 2.667
C12 -0.595 1.353 2.885
C13 -0.475 0.360 1.912
H14 1.296 -1.272 -3.402
H15 -0.080 -0.731 -4.320
H16 -0.280 -3.317 -1.284
H17 0.345 -2.016 0.732
H18 -1.237 -1.536 0.050
H19 1.154 2.146 -0.458
H20 0.932 3.904 1.277
H21 -0.195 3.389 3.427
H22 -1.089 1.116 3.817
H23 -0.876 -0.623 2.102

## OCCc1cc(-c2ccc(Cl)cc2)n[nH]1

atom x y z
O1 -4.293 -1.291 0.029
C2 -3.529 -2.069 0.950
C3 -2.613 -1.121 1.699
C4 -1.578 -0.487 0.830
C5 -0.217 -0.344 0.983
C6 0.213 0.364 -0.163
C7 1.571 0.789 -0.522
C8 1.807 1.474 -1.718
C9 3.088 1.878 -2.064
C10 4.146 1.595 -1.210
Cl11 5.748 2.095 -1.639
C12 3.938 0.915 -0.017
C13 2.650 0.519 0.319
N14 -0.815 0.635 -0.968
N15 -1.881 0.116 -0.342
H16 -4.854 -1.879 -0.477
H17 -4.191 -2.574 1.656
H18 -2.940 -2.820 0.419
H19 -3.230 -0.356 2.175
H20 -2.107 -1.670 2.492
H21 0.372 -0.702 1.809
H22 0.975 1.687 -2.371
H23 3.270 2.410 -2.987
H24 4.773 0.704 0.634
H25 2.491 -0.008 1.249
H26 -2.791 0.142 -0.768

## COC(=O)[C@@H](Cl)CO

atom x y z
C1 -0.919 2.045 1.463
O2 -0.263 1.551 0.286
C3 -0.055 0.240 0.276
O4 -0.409 -0.515 1.150
C5 0.666 -0.211 -0.979
Cl6 2.330 0.435 -0.942
C7 0.719 -1.727 -1.068
O8 -0.583 -2.264 -1.119
H9 -0.987 3.117 1.325
H10 -0.333 1.805 2.345
H11 -1.907 1.603 1.554
H12 0.176 0.217 -1.849
H13 1.289 -2.113 -0.222
H14 1.226 -2.007 -1.987
H15 -0.949 -2.175 -0.234

## COc1ccc(C(O)(O)CO)cc1

atom x y z
C1 -2.581 2.426 2.535
O2 -1.911 1.199 2.749
C3 -1.232 0.676 1.694
C4 -0.583 -0.537 1.931
C5 0.135 -1.152 0.921
C6 0.214 -0.573 -0.349
C7 1.039 -1.204 -1.443
O8 1.145 -2.576 -1.194
O9 0.477 -0.978 -2.726
C10 2.428 -0.584 -1.530
O11 3.210 -1.285 -2.480
C12 -0.434 0.634 -0.575
C13 -1.156 1.266 0.436
H14 -1.877 3.218 2.272
H15 -3.064 2.668 3.474
H16 -3.333 2.334 1.751
H17 -0.659 -0.980 2.913
H18 0.629 -2.093 1.105
H19 1.900 -2.878 -1.713
H20 -0.342 -1.480 -2.764
H21 2.926 -0.683 -0.569
H22 2.335 0.474 -1.782
H23 2.767 -1.181 -3.328
H24 -0.384 1.088 -1.554
H25 -1.650 2.203 0.227

## CC[C@@H]1N[C@@H]1c1ccc(N)cc1

atom x y z
C1 -1.853 1.891 -1.232
C2 -2.163 1.260 0.118
C3 -2.463 -0.204 -0.017
N4 -2.243 -1.047 1.163
C5 -1.385 -1.233 -0.016
C6 0.055 -0.888 0.116
C7 0.891 -0.980 -0.996
C8 2.237 -0.652 -0.913
C9 2.787 -0.224 0.296
N10 4.129 0.164 0.371
C11 1.955 -0.133 1.412
C12 0.608 -0.464 1.322
H13 -1.654 2.958 -1.133
H14 -2.688 1.771 -1.924
H15 -0.976 1.424 -1.680
H16 -3.016 1.756 0.585
H17 -1.318 1.383 0.794
H18 -3.327 -0.440 -0.632
H19 -2.933 -1.788 1.207
H20 -1.579 -2.108 -0.626
H21 0.484 -1.313 -1.943
H22 2.866 -0.727 -1.791
H23 4.529 0.071 1.290
H24 4.717 -0.270 -0.322
H25 2.366 0.197 2.358
H26 -0.029 -0.402 2.193

## CC#CN(OC)C(=O)O

atom x y z
C1 0.122 1.645 -2.824
C2 0.124 0.822 -1.620
C3 0.123 0.116 -0.644
N4 0.140 -0.634 0.475
O5 1.166 -0.379 1.375
C6 0.650 0.363 2.481
C7 -0.564 -1.797 0.685
O8 -0.457 -2.489 1.662
O9 -1.407 -2.024 -0.338
H10 -0.704 1.351 -3.470
H11 -0.002 2.698 -2.577
H12 1.048 1.526 -3.381
H13 1.508 0.543 3.122
H14 -0.097 -0.224 3.011
H15 0.232 1.309 2.138
H16 -1.881 -2.827 -0.099